**Calculated conformers (gas phase, atoms numbered as in the SMILES, hydrogens last, ±0.1 kcal/mol)**

C[S@@](=O)[C@@H]1CC[C@@H](C(C)(C)C)C1

conformer	shape	ΔE (kcal/mol)
1	C1-S2-C4-C5 -64°; C6-C7-C8-C9 -64°	0.00
2	C1-S2-C4-C5 -170°; C6-C7-C8-C9 179°	0.87
3	C1-S2-C4-C5 -164°; C6-C7-C8-C9 -64°	1.34
4	C1-S2-C4-C5 68°; C6-C7-C8-C9 59°	1.85

C[S@@](=O)[C@@H]1CC[C@H](C(C)(C)C)C1

conformer	shape	ΔE (kcal/mol)
1	C1-S2-C4-C5 -172°; C6-C7-C8-C9 65°	0.00
2	C1-S2-C4-C5 -68°; C6-C7-C8-C9 -59°	0.11
3	C1-S2-C4-C5 57°; C6-C7-C8-C9 -179°	1.41

C[S@@](=O)[C@H]1CC[C@@H](C(C)(C)C)C1

conformer	shape	ΔE (kcal/mol)
1	C1-S2-C4-C5 178°; C6-C7-C8-C9 54°	0.00
2	C1-S2-C4-C5 72°; C6-C7-C8-C9 -178°	1.14
3	C1-S2-C4-C5 81°; C6-C7-C8-C9 178°	1.19
4	C1-S2-C4-C5 -53°; C6-C7-C8-C9 -64°	1.73